Tautomers (calculated, gas phase, 298.15 K, machine-learned potential, ±1.4 kJ/mol)

{"tautomer_a": "C#CC(O)=C1CO1", "tautomer_b": "C#CC(=O)C1CO1", "delta_h_a_to_b_kj_per_mol": -75.5, "delta_g_a_to_b_kj_per_mol": -74.5, "b_at_equilibrium": ">99"}